# Electron affinities of radicals (computed, isolated molecules, 298.15 K, ±2 kJ/mol)

| radical | anion | electron affinity (kJ/mol) |
| --- | --- | --- |
| COCC(C)(C)[S] | COCC(C)(C)[S-] | 217.1 |
| [CH2]S(=O)(=O)C(C)(C)COC | [CH2-]S(=O)(=O)C(C)(C)COC | 220.6 |
| CSC(C)(C)[CH]C(C)=O | CSC(C)(C)[CH-]C(C)=O | 199.0 |
| [CH2]C(=O)CC(C)(C)SC | [CH2-]C(=O)CC(C)(C)SC | 200.0 |
| CSC(C)(C)CC[NH] | CSC(C)(C)CC[NH-] | 100.8 |
| CSC(C)(C)CC[O] | CSC(C)(C)CC[O-] | 210.7 |
| CSC(C)(C)C[N]C(C)=O | CSC(C)(C)C[N-]C(C)=O | 271.4 |
| [CH2]C(=O)NCC(C)(C)SC | [CH2-]C(=O)NCC(C)(C)SC | 160.8 |
| [CH2]C(=O)OCC(C)(C)SC | [CH2-]C(=O)OCC(C)(C)SC | 190.7 |